Calculated positions (Å) and forces (eV/Å, ±0.009), distorted molecules. Atoms in the order of the SMILES, hydrogens last

# CC#CCC(=O)O[C@@H](C)CCl

Energy above the relaxed shape: 1.508 eV

22
positions, forces
C -2.406 2.521 3.633 1.335 5.433 -5.883
C -2.067 1.960 2.237 -0.370 1.210 3.341
C -1.725 1.425 1.230 -0.105 0.427 0.010
C -1.342 0.868 -0.001 0.345 -2.156 -1.979
C -0.115 -0.123 0.127 -3.421 1.791 -4.531
O 0.566 -0.356 1.026 2.135 -0.675 3.405
O 0.031 -0.655 -1.132 1.714 -0.887 0.793
C 1.236 -1.540 -1.205 -0.363 1.104 -2.581
C 1.031 -2.381 -2.534 4.614 1.242 4.276
C 2.546 -0.728 -1.202 -0.837 -0.754 -2.284
Cl 2.690 0.365 -2.647 -0.151 -0.244 0.351
H -3.327 3.146 3.449 0.898 -0.617 0.646
H -2.584 1.768 4.209 -1.018 -4.256 3.816
H -1.570 3.217 3.986 -1.195 -1.190 -0.401
H -2.177 0.231 -0.436 0.919 0.695 0.482
H -1.116 1.605 -0.802 0.056 -0.403 0.665
H 1.278 -2.141 -0.342 -0.220 -0.844 1.015
H 0.178 -2.846 -2.400 -4.104 -2.643 0.310
H 1.897 -3.052 -2.560 -0.383 0.034 -0.485
H 0.989 -1.712 -3.283 0.048 1.951 -2.808
H 3.411 -1.367 -1.275 0.060 -0.417 0.078
H 2.641 -0.109 -0.384 0.043 1.201 1.767

Bond to hydrogen, length, relaxed length, force on H away from its neighbour:
C1–H12 1.128 1.088 -1.180
C1–H13 0.965 1.088 5.789
C1–H14 1.144 1.088 -1.722
C4–H15 1.137 1.092 -1.249
C4–H16 1.112 1.091 -0.735
C8–H17 1.052 1.091 1.305
C9–H18 0.981 1.087 4.865
C9–H19 1.096 1.090 -0.312
C9–H20 1.005 1.087 3.389
C10–H21 1.078 1.087 0.290
C10–H22 1.030 1.084 2.129

# NCc1nccc(C(F)F)n1

Energy above the relaxed shape: 1.455 eV

18
positions, forces
N -1.222 -2.697 -1.554 1.008 -3.944 2.536
C -1.529 -1.517 -0.891 -1.609 1.421 2.702
C -0.328 -0.682 -0.270 -5.068 -2.219 -2.507
N 0.798 -1.240 -0.250 5.942 -2.153 0.112
C 1.869 -0.527 0.136 -3.639 3.892 1.281
C 1.606 0.860 0.619 1.183 -2.768 -0.991
C 0.311 1.305 0.555 -1.007 -1.105 0.237
C -0.125 2.648 1.086 1.425 0.003 0.972
F 0.272 2.829 2.423 -0.250 -0.429 -1.435
F 0.481 3.604 0.367 0.453 0.515 -0.160
N -0.671 0.487 0.060 -0.015 4.942 1.906
H -0.542 -3.347 -0.943 -2.230 2.023 -1.438
H -0.652 -2.512 -2.288 1.927 0.608 -3.026
H -2.219 -1.865 -0.066 0.851 0.803 -0.188
H -2.243 -0.831 -1.444 1.302 -0.662 0.146
H 2.857 -0.859 0.191 1.096 -1.086 -0.211
H 2.437 1.418 1.007 0.009 0.377 0.063
H -1.157 2.839 1.043 -1.378 -0.217 0.001

Bond to hydrogen, length, relaxed length, force on H away from its neighbour:
N1–H12 1.122 1.011 -3.307
N1–H13 0.948 1.012 3.622
C2–H14 1.130 1.092 -0.904
C2–H15 1.134 1.089 -1.291
C5–H16 1.044 1.082 1.372
C6–H17 1.074 1.078 0.226
C8–H18 1.050 1.086 1.314